**Conformers of C#C[C@@H]1CCCC[C@H]1C (computed, isolated molecules, atoms numbered as in the SMILES, hydrogens last, ±0.4 kJ/mol)**

conformer	shape	ΔE (kJ/mol)
1	C2 on C3 equatorial; C9 on C8 equatorial	0.00
2	differs in other angles	24.73
3	differs in other angles	25.53
4	differs in other angles	27.77